Computed conformers of N#CON(C=O)c1nc2ccc3c(c2[nH]1)N[C@@H](Cl)C3 (gas phase, atoms numbered as in the SMILES, hydrogens last, machine-learned potential, ±0.4 kJ/mol)

conformer,shape,relative energy (kJ/mol)
1,C2-O3-N4-C5 113°; O3-N4-C5-O6 171°; O3-N4-C7-N8 12°; hydrogen bond N15-H···O6 2.10 Å,0.0
2,C2-O3-N4-C5 -114°; O3-N4-C5-O6 -170°; O3-N4-C7-N8 -13°; hydrogen bond N15-H···O6 2.10 Å,0.1
3,C2-O3-N4-C5 91°; O3-N4-C5-O6 -16°; O3-N4-C7-N8 -142°,8.7
4,C2-O3-N4-C5 114°; O3-N4-C5-O6 170°; O3-N4-C7-N8 11°; hydrogen bond N15-H···O6 2.10 Å,14.8
5,C2-O3-N4-C5 138°; O3-N4-C5-O6 -15°; O3-N4-C7-N8 -110°,20.6